## Isomers of C17H29N5S2, computed (gas phase, 298.15 K, from a machine-learned potential, ±1.4 kJ/mol)

isomer: ΔH relative to the lowest isomer listed (kJ/mol)
- C[C@@H](C1CCCCCC1)N1SC[C@H]2NC[C@@H](SCc3ncn[nH]3)[C@@H]21: 56.1
- C[C@@H](C1CCCCCC1)N1SC[C@H]2NC[C@@H](SCc3ncn[nH]3)[C@H]21: 29.9
- C[C@@H](C1CCCCCC1)N1SC[C@@H]2NC[C@H](SCc3ncn[nH]3)[C@@H]21: 16.7
- C[C@@H](C1CCCCCC1)N1SC[C@@H]2NC[C@@H](SCc3ncn[nH]3)[C@@H]21: 0.0